Calculated forces (eV/Å, ±0.009) and positions (Å), distorted molecules. Atoms in the order of the SMILES, hydrogens last

O=C1OC[C@@H]([SiH3])[C@H]1c1ccccc1

Energy above the relaxed shape: 0.164 eV

25
forces, positions
O 0.050 -0.042 0.003 -3.248 0.383 0.979
C -0.058 0.047 0.005 -2.248 -0.273 0.999
O -0.004 0.000 0.010 -2.263 -1.625 0.882
C 0.015 -0.006 0.003 -0.924 -2.147 0.924
C -0.007 -0.020 0.000 -0.075 -1.062 1.586
Si -0.011 0.004 0.018 1.765 -1.196 1.212
C 0.011 -0.007 0.012 -0.812 0.216 1.137
C -0.095 -0.084 -0.013 -0.304 0.787 -0.167
C -0.006 -0.005 -0.036 0.672 1.783 -0.139
C 0.028 0.031 0.023 1.220 2.272 -1.319
C -0.009 -0.012 0.033 0.797 1.772 -2.544
C -0.084 -0.068 -0.065 -0.186 0.789 -2.582
C -1.803 -1.746 -0.100 -0.736 0.302 -1.402
H -0.002 0.003 0.001 -0.610 -2.355 -0.101
H -0.001 0.012 -0.006 -0.951 -3.076 1.486
H 0.000 0.002 -0.010 -0.201 -1.155 2.669
H 0.007 0.000 0.001 2.248 -2.461 1.803
H 0.001 0.001 -0.004 2.007 -1.220 -0.241
H -0.003 -0.001 -0.006 2.487 -0.068 1.831
H 0.001 0.006 0.001 -0.783 0.990 1.900
H 0.000 -0.002 0.001 1.001 2.179 0.813
H -0.013 -0.018 -0.003 1.973 3.048 -1.280
H -0.005 -0.005 -0.008 1.220 2.153 -3.462
H 0.013 0.007 0.016 -0.534 0.407 -3.532
H 1.977 1.906 0.124 -1.593 -0.523 -1.455

CN(C)[C@@H](C=O)Cc1ccncc1

Energy above the relaxed shape: 0.950 eV

27
forces, positions
C -0.002 0.081 -0.061 -2.728 -0.861 1.015
N 0.488 -0.135 -0.027 -1.455 -1.547 0.854
C -0.050 -0.042 0.063 -0.848 -1.827 2.142
C 2.757 -1.572 0.238 -0.549 -0.864 -0.061
C 0.276 -0.281 0.018 -1.089 -1.128 -1.455
O 0.016 0.075 0.048 -1.455 -0.272 -2.223
C 0.366 -0.233 0.079 -0.310 0.630 0.202
C -0.023 0.058 -0.037 0.962 1.109 -0.440
C -0.030 -0.025 0.033 0.978 1.707 -1.697
C -0.006 0.014 -0.024 2.195 2.097 -2.244
N 0.025 0.003 -0.001 3.374 1.934 -1.640
C -0.009 0.004 0.002 3.351 1.359 -0.434
C -0.012 -0.011 0.031 2.189 0.937 0.197
H 0.011 -0.024 0.002 -3.414 -1.511 1.553
H -0.001 -0.002 0.001 -2.638 0.079 1.575
H -0.016 0.002 -0.005 -3.160 -0.638 0.041
H 0.006 0.008 0.001 -0.617 -0.919 2.717
H -0.010 0.021 -0.006 -1.534 -2.430 2.735
H -0.024 0.019 -0.023 0.072 -2.392 2.001
H -3.709 2.047 -0.308 0.695 -1.553 0.015
H -0.026 0.034 0.032 -1.167 -2.198 -1.710
H -0.006 -0.002 -0.002 -0.244 0.785 1.280
H -0.046 -0.044 -0.048 -1.157 1.202 -0.171
H 0.009 0.003 0.003 0.059 1.854 -2.245
H 0.005 -0.002 0.002 2.223 2.564 -3.220
H 0.007 -0.001 0.002 4.310 1.236 0.052
H 0.001 0.002 -0.014 2.242 0.485 1.179

CC(=O)OC[SiH2]c1ccncc1

Energy above the relaxed shape: 0.358 eV

23
forces, positions
C 0.234 -1.920 -0.411 0.904 2.040 -1.881
C -0.968 0.682 -0.502 -0.279 1.698 -1.042
O 0.766 0.047 0.407 -1.295 1.158 -1.449
O 0.125 -0.315 -0.065 -0.151 2.143 0.212
C -1.420 -1.096 -2.068 -1.261 1.831 1.066
Si 1.403 0.148 0.255 -1.816 -0.022 1.058
C -0.172 0.424 -0.870 -0.334 -1.127 0.626
C -1.298 0.950 0.686 -0.114 -1.633 -0.678
C 0.271 -0.256 1.539 1.014 -2.355 -0.967
N 0.063 0.174 1.828 1.945 -2.633 -0.056
C 0.564 -0.214 -2.607 1.732 -2.167 1.229
C -0.236 -0.471 -0.467 0.659 -1.382 1.566
H 0.327 1.235 0.408 1.382 2.934 -1.606
H -0.174 0.156 -0.026 1.646 1.241 -1.716
H -0.187 0.129 0.106 0.662 2.009 -2.939
H 0.830 0.697 2.188 -0.977 2.101 2.015
H 0.227 -0.054 -0.012 -2.131 2.438 0.780
H -0.678 -0.100 -0.408 -2.931 -0.309 0.212
H -0.159 0.049 0.082 -2.122 -0.342 2.466
H 0.105 -0.129 -0.005 -0.850 -1.418 -1.445
H 0.273 -0.291 -1.397 1.139 -2.834 -1.888
H 0.375 -0.261 0.345 2.514 -2.364 1.927
H -0.269 0.417 0.995 0.609 -1.030 2.559

O=[N+]([O-])c1ccc(BC[SiH3])cc1

Energy above the relaxed shape: 0.696 eV

22
forces, positions
O -0.018 0.007 -0.042 -3.096 1.140 -3.549
N -0.234 0.032 0.252 -3.174 0.916 -2.351
O -0.090 0.025 -0.021 -4.189 1.043 -1.682
C 1.268 0.091 -2.318 -1.956 0.462 -1.662
C 0.354 -0.062 -0.247 -2.016 0.222 -0.297
C -0.031 0.009 0.033 -0.863 -0.212 0.341
C -0.308 0.123 -0.277 0.338 -0.403 -0.359
B 0.015 0.011 -0.058 1.646 -0.885 0.333
C -0.012 -0.009 0.025 1.756 -1.182 1.843
Si 0.009 0.001 -0.005 2.251 0.411 2.722
C -1.141 0.720 -2.179 0.343 -0.140 -1.737
C 0.065 -2.153 11.280 -0.799 0.315 -2.529
H -0.020 0.022 -0.067 -2.943 0.372 0.232
H -0.005 0.000 0.007 -0.900 -0.403 1.405
H 0.000 -0.004 -0.004 2.626 -0.957 -0.348
H 0.007 0.006 -0.008 0.830 -1.509 2.321
H -0.010 0.011 -0.007 2.551 -1.895 2.073
H -0.001 -0.002 -0.002 2.500 0.134 4.149
H -0.004 -0.002 0.001 1.166 1.404 2.606
H -0.001 0.002 0.003 3.475 0.973 2.120
H 0.165 -0.070 0.143 1.259 -0.277 -2.295
H -0.009 1.243 -6.509 -0.805 0.495 -3.462

CC/C=C\C=N\CC

Energy above the relaxed shape: 0.153 eV

21
forces, positions
C 0.005 -0.007 0.024 2.493 1.604 1.753
C -0.026 0.004 0.018 2.245 0.197 1.211
C 0.037 -0.006 0.033 2.135 0.197 -0.281
C -0.009 -0.002 0.090 1.068 -0.131 -1.025
C -0.414 -0.184 2.113 -0.222 -0.569 -0.513
N 0.112 0.016 0.311 -1.173 -0.861 -1.311
C -0.065 0.023 -0.044 -2.431 -1.272 -0.719
C 0.019 -0.035 -0.019 -3.542 -0.325 -1.145
H -0.005 0.004 -0.009 1.652 2.257 1.527
H 0.007 0.004 -0.008 3.385 2.041 1.307
H -0.001 0.000 -0.010 2.631 1.586 2.834
H 0.017 -0.005 -0.001 3.079 -0.447 1.498
H 0.037 0.014 -0.012 1.353 -0.225 1.673
H -0.008 0.003 -0.003 3.028 0.518 -0.807
H -0.018 -0.001 0.012 1.130 -0.075 -2.104
H 0.295 0.160 -2.495 -0.371 -0.648 0.679
H 0.030 0.009 -0.010 -2.368 -1.319 0.376
H -0.004 -0.019 -0.012 -2.653 -2.276 -1.083
H -0.005 0.003 0.000 -3.597 -0.278 -2.230
H -0.006 0.001 0.010 -4.503 -0.663 -0.760
H 0.002 0.018 0.011 -3.352 0.679 -0.770

CN(C)CC[C@@H](Br)C#N

Energy above the relaxed shape: 0.393 eV

20
forces, positions
C -0.746 -2.958 0.597 0.482 -0.967 1.938
N -0.763 0.331 0.171 -0.202 -0.500 0.771
C 2.583 0.770 -2.245 -1.641 -0.270 1.094
C -0.603 1.450 -0.746 0.437 0.710 0.341
C 0.711 -0.783 -0.993 -0.004 1.158 -1.052
C -0.175 1.566 0.119 0.194 -0.023 -2.050
Br -0.117 0.180 -0.323 -0.440 0.469 -3.813
C 1.100 -0.826 0.144 1.581 -0.381 -2.154
N -0.546 0.361 -0.057 2.686 -0.743 -2.152
H 0.599 1.350 -0.257 0.013 -1.972 2.235
H -0.030 0.672 0.550 0.402 -0.325 2.796
H 0.194 0.222 -0.223 1.522 -1.199 1.750
H -0.237 1.208 1.374 -1.753 0.493 1.801
H -0.532 0.155 -0.459 -2.113 0.032 0.183
H -1.176 -2.274 0.961 -2.033 -1.159 1.402
H 0.133 -0.344 0.157 0.249 1.579 1.005
H 0.745 -0.165 0.222 1.492 0.549 0.284
H -0.448 0.252 0.035 -1.044 1.422 -1.094
H -0.369 -0.368 0.545 0.598 2.002 -1.451
H -0.325 -0.798 0.428 -0.403 -0.858 -1.792